Relaxed molecules, calculated positions (pm). Atoms in the order of the SMILES, hydrogens last

**COC[C@H]1C=CCC[C@H]1CCO**

Positions:
C1 -31.2 324.5 37.0
O2 -44.4 233.3 -69.9
C3 -130.0 123.5 -41.9
C4 -72.5 26.7 60.6
C5 -170.5 -85.0 85.3
C6 -133.2 -208.9 117.7
C7 10.2 -249.5 134.0
C8 104.2 -129.1 134.1
C9 66.4 -28.5 24.7
C10 76.9 -93.5 -114.7
C11 151.9 -12.4 -219.7
O12 79.1 95.2 -275.2
H13 -129.5 354.9 73.9
H14 26.2 282.4 119.9
H15 21.0 411.5 -1.6
H16 -145.3 73.7 -137.5
H17 -226.6 161.1 -6.5
H18 -61.5 82.0 154.6
H19 -276.0 -61.7 76.2
H20 -208.9 -284.8 132.7
H21 21.9 -306.1 226.6
H22 36.7 -318.8 53.5
H23 207.3 -162.1 120.3
H24 98.9 -79.6 231.3
H25 137.6 54.6 28.9
H26 131.5 -187.7 -104.3
H27 -21.6 -119.9 -153.7
H28 246.8 22.6 -177.1
H29 176.2 -77.4 -303.6
H30 58.7 158.7 -205.5

**C=CC=C=CN(C)C**

Positions:
C1 101.4 -383.3 -40.7
C2 33.2 -268.4 -35.3
C3 54.6 -167.8 68.1
C4 -11.5 -54.0 75.0
C5 -74.7 60.0 92.0
N6 -33.7 185.0 44.7
C7 78.5 181.3 -46.7
C8 -142.5 268.7 -2.5
H9 177.3 -406.6 32.9
H10 83.1 -456.0 -118.3
H11 -42.4 -246.2 -109.7
H12 130.4 -190.1 142.8
H13 -166.3 61.8 150.0
H14 52.9 131.8 -141.2
H15 110.6 283.2 -67.6
H16 160.8 126.9 -1.1
H17 -105.8 370.1 -16.9
H18 -221.7 271.0 72.0
H19 -184.6 232.9 -97.3

**O=C(/C=C\[C@H](O)c1ccncc1)B(O)O**

Positions:
O1 -191.3 -147.6 122.9
C2 -109.4 -116.7 210.1
C3 29.4 -79.7 178.7
C4 71.8 -36.7 58.7
C5 -15.9 -21.3 -64.0
O6 -49.7 -147.2 -118.3
C7 53.3 61.3 -169.2
C8 90.9 192.5 -141.2
C9 154.8 266.7 -239.4
N10 183.7 219.6 -361.1
C11 147.3 93.7 -386.5
C12 82.4 11.2 -295.3
B13 -162.3 -118.7 361.8
O14 -292.5 -147.4 383.0
O15 -76.1 -92.3 462.5
H16 99.0 -84.1 261.5
H17 176.5 -10.7 47.5
H18 -107.1 31.5 -34.0
H19 -111.4 -185.4 -54.7
H20 70.2 236.9 -44.6
H21 184.3 369.0 -219.9
H22 171.2 56.7 -485.4
H23 54.8 -89.8 -321.5
H24 -336.2 -164.5 298.8
H25 -117.6 -96.8 549.0

**C[C@H](CC(F)(F)F)OC(=O)CCCO**

Positions:
C1 -237.3 78.4 60.3
C2 -106.3 145.1 23.8
C3 -127.8 262.8 -69.5
C4 -7.3 351.6 -86.4
F5 36.5 398.0 31.5
F6 -37.7 458.1 -161.8
F7 95.6 290.0 -145.0
O8 -22.7 51.9 -47.0
C9 52.6 -29.9 29.3
O10 50.6 -28.9 149.7
C11 138.8 -118.1 -56.8
C12 208.8 -228.1 21.3
C13 113.4 -332.9 74.5
O14 43.9 -388.8 -36.7
H15 -218.6 -7.6 124.1
H16 -289.2 45.4 -29.5
H17 -301.3 148.1 114.3
H18 -54.0 176.5 114.0
H19 -207.1 326.0 -30.0
H20 -157.9 227.8 -168.1
H21 76.8 -159.8 -136.0
H22 211.4 -52.7 -105.5
H23 263.3 -185.0 105.4
H24 281.2 -276.6 -44.2
H25 43.4 -287.5 144.9
H26 169.9 -410.3 127.1
H27 -19.0 -453.1 -3.8

**Nc1ccc(/C=C/[C@H](C=O)[C@H]2CO2)cc1**

Positions:
N1 324.0 341.5 220.9
C2 224.4 265.8 159.8
C3 217.3 127.6 180.5
C4 121.9 51.2 115.8
C5 29.9 109.2 27.5
C6 -72.4 32.4 -43.5
C7 -95.3 -99.1 -33.5
C8 -204.1 -170.3 -108.2
C9 -319.1 -200.9 -13.2
O10 -370.9 -309.0 -1.3
C11 -157.5 -295.7 -177.8
C12 -22.7 -306.7 -232.9
O13 -57.6 -371.8 -110.1
C14 38.4 247.1 7.2
C15 133.6 324.6 71.9
H16 358.5 303.5 307.5
H17 302.6 439.5 229.5
H18 287.7 80.2 247.7
H19 119.3 -55.3 134.3
H20 -134.5 90.3 -111.4
H21 -35.9 -161.5 32.2
H22 -245.8 -101.6 -183.1
H23 -353.3 -114.2 46.0
H24 -236.3 -356.3 -220.9
H25 -4.3 -373.6 -315.9
H26 45.4 -223.2 -222.1
H27 -31.3 294.9 -60.6
H28 138.0 431.2 53.9

**O=CCC(=O)[C@H](O)CCO**

Positions:
O1 -260.0 217.2 -49.5
C2 -140.5 204.0 -54.1
C3 -57.8 163.0 66.1
C4 70.3 95.9 24.7
O5 146.0 149.3 -53.8
C6 109.4 -36.4 88.2
O7 233.9 -77.2 38.6
C8 7.0 -148.0 68.5
C9 -21.4 -176.3 -77.0
O10 -88.9 -61.9 -129.2
H11 -82.9 224.0 -145.7
H12 -30.0 255.3 117.9
H13 -118.9 103.1 133.2
H14 116.8 -16.1 196.0
H15 264.4 -5.1 -18.3
H16 -86.2 -123.8 119.7
H17 48.1 -237.6 115.2
H18 72.1 -193.6 -130.3
H19 -84.4 -265.0 -86.2
H20 -97.0 -70.9 -224.2

**CSC[C@H](F)CC(C)=O**

Positions:
C1 -130.7 127.9 -259.9
S2 -134.1 149.1 -80.8
C3 42.1 147.8 -42.7
C4 111.4 13.1 -46.9
F5 119.6 -29.5 -179.9
C6 43.4 -96.9 31.2
C7 46.3 -75.1 180.8
C8 -34.9 -171.4 263.0
O9 109.9 14.9 231.1
H10 -69.6 205.4 -305.5
H11 -92.9 30.1 -287.7
H12 -233.3 138.8 -294.3
H13 50.9 186.9 58.6
H14 93.7 216.4 -110.0
H15 213.9 26.2 -11.8
H16 -60.2 -107.4 -1.5
H17 93.3 -191.8 9.9
H18 -13.9 -156.9 368.5
H19 -13.9 -274.2 233.7
H20 -140.8 -153.4 244.0

**O=C(O)[C@H]1C[C@@H]1/C=C\C(F)(F)F**

Positions:
O1 -95.2 257.4 105.9
C2 -166.8 162.6 86.4
O3 -278.6 138.9 157.7
C4 -144.4 59.2 -16.7
C5 -73.9 102.3 -142.1
C6 1.0 20.8 -41.4
C7 28.1 -120.4 -71.2
C8 133.3 -191.6 -30.5
C9 242.5 -136.1 55.3
F10 334.6 -229.5 80.3
F11 305.6 -32.6 -2.1
F12 197.4 -92.1 173.7
H13 -285.0 210.6 222.2
H14 -218.5 -19.0 -22.8
H15 -103.8 53.9 -233.9
H16 -48.2 206.8 -148.7
H17 72.3 74.6 19.2
H18 -45.5 -170.7 -133.1
H19 144.8 -295.3 -57.9